Calculated conformers (isolated molecules, atoms numbered as in the SMILES, hydrogens last, machine-learned potential, ±0.1 kcal/mol)

S[C@@H]1CCCCS1

conformer  shape                                   energy above the lowest (kcal/mol)
1          H8-S1-C2-C3 62°; S1 on C2 equatorial    0.00
2          H8-S1-C2-C3 177°; S1 on C2 axial        0.03
3          H8-S1-C2-C3 -179°; S1 on C2 equatorial  0.33
4          H8-S1-C2-C3 -45°; S1 on C2 axial        0.58
5          H8-S1-C2-C3 -63°; S1 on C2 equatorial   1.89

C=CCCOC(=O)CCF

conformer  shape                                                                                    energy above the lowest (kcal/mol)
1          C1-C2-C3-C4 -113°; C2-C3-C4-O5 58°; C3-C4-O5-C6 78°; C4-O5-C6-O7 4°; O5-C6-C8-C9 143°    0.00
2          C1-C2-C3-C4 118°; C2-C3-C4-O5 -62°; C3-C4-O5-C6 99°; C4-O5-C6-O7 5°; O5-C6-C8-C9 -149°   0.01
3          C1-C2-C3-C4 118°; C2-C3-C4-O5 -63°; C3-C4-O5-C6 98°; C4-O5-C6-O7 4°; O5-C6-C8-C9 179°    0.01
4          C1-C2-C3-C4 114°; C2-C3-C4-O5 179°; C3-C4-O5-C6 -83°; C4-O5-C6-O7 -1°; O5-C6-C8-C9 145°  0.22
5          C1-C2-C3-C4 113°; C2-C3-C4-O5 172°; C3-C4-O5-C6 81°; C4-O5-C6-O7 1°; O5-C6-C8-C9 179°    0.34

Nc1ccc(NC(=O)NCCl)cc1

conformer  shape                                                                                            energy above the lowest (kcal/mol)
1          H14-N1-C2-C3 -158°; C4-C5-N6-C7 -78°; C5-N6-C7-O8 -173°; N6-C7-N9-C10 -167°; C7-N9-C10-Cl11 83°  0.00
2          H14-N1-C2-C3 -157°; C4-C5-N6-C7 -72°; C5-N6-C7-O8 -177°; N6-C7-N9-C10 -168°; C7-N9-C10-Cl11 84°  0.02
3          H14-N1-C2-C3 -27°; C4-C5-N6-C7 72°; C5-N6-C7-O8 175°; N6-C7-N9-C10 168°; C7-N9-C10-Cl11 -83°     0.04
4          H14-N1-C2-C3 -29°; C4-C5-N6-C7 159°; C5-N6-C7-O8 4°; N6-C7-N9-C10 -167°; C7-N9-C10-Cl11 82°      1.12
5          H14-N1-C2-C3 -28°; C4-C5-N6-C7 -158°; C5-N6-C7-O8 -1°; N6-C7-N9-C10 3°; C7-N9-C10-Cl11 -73°      1.40

C[Si](C)(C)CSSCCCO

conformer  shape                                                                                         energy above the lowest (kcal/mol)
1          C1-Si2-C5-S6 59°; Si2-C5-S6-S7 80°; C5-S6-S7-C8 94°; S6-S7-C8-C9 -68°; S7-C8-C9-C10 -64°      0.00
2          C1-Si2-C5-S6 179°; Si2-C5-S6-S7 -180°; C5-S6-S7-C8 -95°; S6-S7-C8-C9 64°; S7-C8-C9-C10 63°    0.29
3          C1-Si2-C5-S6 54°; Si2-C5-S6-S7 171°; C5-S6-S7-C8 -80°; S6-S7-C8-C9 -68°; S7-C8-C9-C10 168°    0.48
4          C1-Si2-C5-S6 178°; Si2-C5-S6-S7 -180°; C5-S6-S7-C8 -84°; S6-S7-C8-C9 -68°; S7-C8-C9-C10 180°  0.65
5          C1-Si2-C5-S6 -61°; Si2-C5-S6-S7 -178°; C5-S6-S7-C8 -93°; S6-S7-C8-C9 65°; S7-C8-C9-C10 56°    0.65